# Bond dissociation enthalpies (computed, isolated molecules, 298.15 K, some bonds left out, from a machine-learned potential, ±2 kJ/mol)

## CCc1cnc(P(C)C)cc1S(C)(=O)=O

bond: radicals formed; bond dissociation enthalpy (kJ/mol)
- C-P: CCc1cnc([P]C)cc1S(C)(=O)=O + [CH3]; 296.0
- C-S: CCc1cnc(P(C)C)cc1[S](=O)=O + [CH3]; 300.0
- C-C: [CH3] + [CH2]c1cnc(P(C)C)cc1S(C)(=O)=O; 320.4
- C-S: CCc1[c]cc(P(C)C)nc1 + C[S](=O)=O; 331.0
- C-P: CCc1cn[c]cc1S(C)(=O)=O + C[P]C; 341.7
- C-H: C[CH]c1cnc(P(C)C)cc1S(C)(=O)=O + [H]; 365.7
- C-H: [CH2]P(C)c1cc(S(C)(=O)=O)c(CC)cn1 + [H]; 408.9
- C-H: [CH2]Cc1cnc(P(C)C)cc1S(C)(=O)=O + [H]; 424.9
- C-C: [CH2]C + CP(C)c1cc(S(C)(=O)=O)[c]cn1; 435.4
- C-H: [CH2]S(=O)(=O)c1cc(P(C)C)ncc1CC + [H]; 437.0
- C-H: CCc1[c]nc(P(C)C)cc1S(C)(=O)=O + [H]; 446.2
- C-H: CCc1cnc(P(C)C)[c]c1S(C)(=O)=O + [H]; 473.9

## N#CC(N)CCC(=O)O

- C-C: N#C[CH]N + [CH2]CC(=O)O; 313.9
- C-N: N#C[CH]CCC(=O)O + [NH2]; 329.1
- C-H: N#C[C](N)CCC(=O)O + [H]; 350.9
- C-C: [CH2]C(N)C#N + [CH2]C(=O)O; 370.1
- C-C: [CH2]CC(N)C#N + O=[C]O; 391.1
- C-H: N#CC(N)C[CH]C(=O)O + [H]; 399.8
- C-H: N#CC(N)[CH]CC(=O)O + [H]; 424.6
- N-H: N#CC([NH])CCC(=O)O + [H]; 428.1
- C-O: N#CC(N)CC[C]=O + [OH]; 460.8
- O-H: N#CC(N)CCC([O])=O + [H]; 463.4
- C-C: [C]#N + N[CH]CCC(=O)O; 468.5

## CC(=O)OCC=CCCN

- C-C: [CH2]C=CCOC(C)=O + [CH2]N; 287.7
- C-O: CC([O])=O + [CH2]C=CCCN; 311.2
- C-H: CC(=O)O[CH]C=CCCN + [H]; 355.3
- C-H: CC(=O)OCC=C[CH]CN + [H]; 361.4
- C-N: [CH2]CC=CCOC(C)=O + [NH2]; 364.1
- C-H: CC(=O)OCC=CC[CH]N + [H]; 383.0
- C-C: [CH3] + NCCC=CCO[C]=O; 393.6
- C-H: [CH2]C(=O)OCC=CCCN + [H]; 416.2
- C-O: C[C]=O + NCCC=CC[O]; 420.8
- C-C: [CH2]OC(C)=O + [CH]=CCCN; 421.6
- N-H: CC(=O)OCC=CCC[NH] + [H]; 422.4
- C-C: [CH]=CCOC(C)=O + [CH2]CN; 429.8
- C-H: CC(=O)OCC=[C]CCN + [H]; 454.7
- C-H: CC(=O)OC[C]=CCCN + [H]; 462.0

## C=CC(N)C(=O)OCN

- C-N: C=C[CH]C(=O)OCN + [NH2]; 289.1
- C-C: C=C[CH]N + NCO[C]=O; 290.9
- C-H: C=C[C](N)C(=O)OCN + [H]; 297.0
- C-C: [CH]=C + N[CH]C(=O)OCN; 331.4
- C-N: [CH2]OC(=O)C(N)C=C + [NH2]; 382.3
- C-H: C=CC(N)C(=O)O[CH]N + [H]; 406.1
- C-O: C=CC(N)[C]=O + NC[O]; 412.6
- N-H: C=CC([NH])C(=O)OCN + [H]; 426.5
- N-H: C=CC(N)C(=O)OC[NH] + [H]; 434.7
- C-H: C=[C]C(N)C(=O)OCN + [H]; 460.8
- C-H: [CH]=CC(N)C(=O)OCN + [H]; 467.6

## C#CCN(C)C(=O)CC=O

- C-N: C#C[CH2] + C[N]C(=O)CC=O; 325.2
- C-C: C#CCN(C)[C]=O + [CH2]C=O; 325.9
- C-C: C#CCN(C)C([CH2])=O + [CH]=O; 333.3
- C-H: C#C[CH]N(C)C(=O)CC=O + [H]; 344.5
- C-H: C#CCN(C)C(=O)C[C]=O + [H]; 376.2
- C-N: C#CC[N]C(=O)CC=O + [CH3]; 383.0
- C-H: C#CCN(C)C(=O)[CH]C=O + [H]; 383.6
- C-N: C#CC[N]C + O=[C]CC=O; 388.1
- C-H: C#CCN([CH2])C(=O)CC=O + [H]; 393.6
- C-C: [C]#C + [CH2]N(C)C(=O)CC=O; 483.3
- C-H: [C]#CCN(C)C(=O)CC=O + [H]; 558.3

## COC(=N)CCF

- C-O: [CH3] + N=C([O])CCF; 329.1
- C-C: [CH2]C(=N)OC + [CH2]F; 357.0
- C-H: COC(=N)[CH]CF + [H]; 393.1
- C-C: CO[C]=N + [CH2]CF; 395.6
- C-O: C[O] + N=[C]CCF; 409.0
- N-H: COC(=[N])CCF + [H]; 413.0
- C-H: [CH2]OC(=N)CCF + [H]; 415.2
- C-H: COC(=N)C[CH]F + [H]; 416.8
- C-F: [CH2]CC(=N)OC + [F]; 469.6

## O=CCOCS

- C-S: [CH2]OCC=O + [SH]; 303.9
- C-O: [CH2]C=O + [O]CS; 320.8
- C-C: [CH]=O + [CH2]OCS; 331.0
- C-O: [O]CC=O + [CH2]S; 336.4
- C-H: O=C[CH]OCS + [H]; 349.2
- S-H: O=CCOC[S] + [H]; 364.4
- C-H: O=[C]COCS + [H]; 370.9
- C-H: O=CCO[CH]S + [H]; 395.6

## C=Cc1ccc2c(Br)c[nH]c2c1

- C-Br: C=Cc1ccc2[c]c[nH]c2c1 + [Br]; 367.5
- N-H: C=Cc1ccc2c(c1)[N]C=C2Br + [H]; 368.1
- C-H: C=[C]c1ccc2c(Br)c[nH]c2c1 + [H]; 430.3
- C-H: [CH]=Cc1ccc2c(Br)c[nH]c2c1 + [H]; 464.3
- C-H: C=Cc1[c]cc2c(Br)c[nH]c2c1 + [H]; 471.4
- C-H: C=Cc1[c]c2[nH]cc(Br)c2cc1 + [H]; 475.5
- C-H: C=Cc1c[c]c2c(Br)c[nH]c2c1 + [H]; 477.2
- C-C: [CH]=C + Brc1c[nH]c2c[c]ccc12; 487.2